Calculated geometry and vibrations of COC(=O)CC1CCC1, C7H12O2 (isolated molecules, Å, at the energy minimum):

21
C7H12O2
C 1.193 0.936 -1.060
C -0.049 -0.649 0.634
C -3.322 0.462 1.873
H -3.684 0.269 2.876
H -0.186 -1.707 0.872
C 0.688 -0.470 -0.670
H -3.265 1.531 1.684
H -3.976 0.006 1.134
C 2.147 -0.966 -0.759
C 2.461 0.267 -1.636
C -1.410 -0.005 0.621
H 2.329 -1.956 -1.174
O -2.018 -0.124 1.814
H 0.098 -0.882 -1.490
H 3.416 0.765 -1.490
H 0.518 -0.222 1.464
H 1.428 1.520 -0.168
O -1.912 0.549 -0.323
H 2.337 0.038 -2.693
H 2.640 -0.891 0.211
H 0.569 1.529 -1.721

Vibrational wavenumbers, cm⁻¹: 29, 69, 111, 151, 165, 185, 280, 326, 360, 440, 593, 639, 704, 775, 798, 892, 904, 916, 938, 968, 987, 1037, 1068, 1130, 1159, 1186, 1200, 1211, 1222, 1236, 1259, 1260, 1271, 1282, 1298, 1362, 1420, 1463, 1480, 1484, 1491, 1497, 1510, 1519, 1794, 3041, 3049, 3051, 3065, 3069, 3070, 3087, 3113, 3126, 3138, 3146, 3179
Zero-point energy: 114.7 kcal/mol
Entropy at 298.15 K (vibrations below 60 cm^-1 counted as 60): 405.0 J/(mol K)
Rotational constants (GHz): 5.057, 0.762, 0.706